**Conformers (computed, isolated molecules, atoms numbered as in the SMILES, hydrogens last, machine-learned potential, ±0.4 kJ/mol)**

**CC(C)[C@H]1CNC[C@H]2OC[C@H](Oc3ccccc3)CS[C@@]21C=O**

conformer: shape | ΔE (kJ/mol)
1: C1-C2-C4-C5 112°; C10-C11-O12-C13 161°; C11-O12-C13-C14 -5°; S20-C21-C22-O23 -113°; C2 on C4 equatorial; O9 on C8 equatorial; S20 on C21 equatorial; C22 on C21 axial | 0.0
2: C1-C2-C4-C5 112°; C10-C11-O12-C13 82°; C11-O12-C13-C14 180°; S20-C21-C22-O23 -114°; C2 on C4 equatorial; O9 on C8 equatorial; S20 on C21 equatorial; C22 on C21 axial | 4.2
3: C1-C2-C4-C5 79°; C10-C11-O12-C13 160°; C11-O12-C13-C14 180°; S20-C21-C22-O23 124° | 14.3
4: C1-C2-C4-C5 -81°; C10-C11-O12-C13 73°; C11-O12-C13-C14 -172°; S20-C21-C22-O23 165°; C2 on C4 equatorial; O9 on C8 equatorial; S20 on C21 equatorial; C22 on C21 axial | 17.4
5: C1-C2-C4-C5 -169°; C10-C11-O12-C13 160°; C11-O12-C13-C14 -2°; S20-C21-C22-O23 -147°; hydrogen bond N6-H···O23 2.21 Å | 23.5

**CC(C)[C@H]1CNCC[C@H]2CC[C@H](F)[C@]21C**

1: C1-C2-C4-C5 -53° | 0.0
2: C1-C2-C4-C5 -43° | 4.3
3: C1-C2-C4-C5 81° | 6.9
4: C1-C2-C4-C5 150° | 13.6
5: C1-C2-C4-C5 -60° | 14.4

**CC(C)[C@H]1CNCC[C@@H]2CC[C@H](F)[C@]21C**

1: C1-C2-C4-C5 71° | 0.0
2: C1-C2-C4-C5 137° | 7.3
3: C1-C2-C4-C5 149° | 7.7
4: C1-C2-C4-C5 72° | 7.9
5: C1-C2-C4-C5 145° | 16.9

**CC(C)[C@H]1CNCC[C@H]2CCC[C@H](C#N)[C@H]21**

1: C1-C2-C4-C5 167° | 0.0
2: C1-C2-C4-C5 43° | 8.0
3: C1-C2-C4-C5 -73° | 8.7
4: C1-C2-C4-C5 89° | 11.6
5: C1-C2-C4-C5 -76° | 17.2

**CC(C)[C@H]1CNCC[C@H]2CCC[C@H](C#N)[C@@H]21**

1: C1-C2-C4-C5 45°; C8 on C9 equatorial; C14 on C13 axial; C4 on C16 equatorial | 0.0
2: C1-C2-C4-C5 158°; C8 on C9 equatorial; C14 on C13 axial; C4 on C16 equatorial | 7.9
3: C1-C2-C4-C5 -69°; C8 on C9 equatorial; C14 on C13 axial; C4 on C16 equatorial | 9.2
4: C1-C2-C4-C5 -63°; C8 on C9 equatorial; C14 on C13 axial; C4 on C16 equatorial | 13.1
5: C1-C2-C4-C5 55°; C8 on C9 equatorial; C14 on C13 axial; C4 on C16 equatorial | 21.9

**CC(C)[C@H]1CNCSC[C@H]1CO**

1: C1-C2-C4-C5 59°; C9-C10-C11-O12 67°; C10-C11-O12-H31 -177° | 0.0
2: C1-C2-C4-C5 161°; C9-C10-C11-O12 77°; C10-C11-O12-H31 -72°; hydrogen bond N6-H···O12 2.20 Å | 5.9
3: C1-C2-C4-C5 60°; C9-C10-C11-O12 -162°; C10-C11-O12-H31 177° | 6.3
4: C1-C2-C4-C5 -50°; C9-C10-C11-O12 65°; C10-C11-O12-H31 75° | 6.5
5: C1-C2-C4-C5 83°; C9-C10-C11-O12 72°; C10-C11-O12-H31 -19°; hydrogen bond O12-H···N6 2.03 Å | 12.9